**Computed bond dissociation enthalpies (gas phase, 298.15 K, from a machine-learned potential, ±1.9 kJ/mol)**

NC1(Cl)CCCC1:

| bond | radicals formed | bond dissociation enthalpy (kJ/mol) |
| --- | --- | --- |
| N-H | [NH]C1(Cl)CCCC1 + hydrogen atom ([H]) | 431.7 |
| C-H | NC1(Cl)C[CH]CC1 + hydrogen atom ([H]) | 406.3 |
| C-H | NC1(Cl)[CH]CCC1 + hydrogen atom ([H]) | 402.9 |
| C-N | amino radical ([NH2]) + Cl[C]1CCCC1 | 369.3 |
| C-Cl | N[C]1CCCC1 + chlorine atom ([Cl]) | 347.4 |

NC1(N)CCCCO1:

| bond | radicals formed | bond dissociation enthalpy (kJ/mol) |
| --- | --- | --- |
| N-H | [NH]C1(N)CCCCO1 + hydrogen atom ([H]) | 427.8 |
| C-H | NC1(N)[CH]CCCO1 + hydrogen atom ([H]) | 422.4 |
| C-H | NC1(N)CC[CH]CO1 + hydrogen atom ([H]) | 419.1 |
| C-H | NC1(N)C[CH]CCO1 + hydrogen atom ([H]) | 416.8 |
| C-H | NC1(N)CCC[CH]O1 + hydrogen atom ([H]) | 404.5 |
| C-N | amino radical ([NH2]) + N[C]1CCCCO1 | 367.0 |

NC1(O)CCC2CCC21:

| bond | radicals formed | bond dissociation enthalpy (kJ/mol) |
| --- | --- | --- |
| O-H | NC1([O])CCC2CCC21 + hydrogen atom ([H]) | 438.8 |
| C-H | NC1(O)CCC2CC[C]21 + hydrogen atom ([H]) | 431.5 |
| C-H | NC1(O)CC[C]2CCC21 + hydrogen atom ([H]) | 428.7 |
| N-H | [NH]C1(O)CCC2CCC21 + hydrogen atom ([H]) | 423.0 |
| C-H | NC1(O)[CH]CC2CCC21 + hydrogen atom ([H]) | 419.8 |
| C-H | NC1(O)CCC2[CH]CC21 + hydrogen atom ([H]) | 414.5 |
| C-H | NC1(O)CCC2C[CH]C21 + hydrogen atom ([H]) | 409.9 |
| C-H | NC1(O)C[CH]C2CCC21 + hydrogen atom ([H]) | 407.8 |
| C-O | N[C]1CCC2CCC12 + hydroxyl radical ([OH]) | 392.5 |
| C-N | amino radical ([NH2]) + O[C]1CCC2CCC12 | 368.1 |

NC1(OCc2cnns2)Cc2ccccc2C(F)C1:

| bond | radicals formed | bond dissociation enthalpy (kJ/mol) |
| --- | --- | --- |
| C-H | NC1(OCc2[c]nns2)Cc2ccccc2C(F)C1 + hydrogen atom ([H]) | 487.1 |
| C-H | NC1(OCc2cnns2)Cc2cc[c]cc2C(F)C1 + hydrogen atom ([H]) | 473.6 |
| C-H | NC1(OCc2cnns2)Cc2ccc[c]c2C(F)C1 + hydrogen atom ([H]) | 473.3 |
| C-H | NC1(OCc2cnns2)Cc2[c]cccc2C(F)C1 + hydrogen atom ([H]) | 472.1 |
| C-H | NC1(OCc2cnns2)Cc2c[c]ccc2C(F)C1 + hydrogen atom ([H]) | 472.0 |
| C-C | [CH2]OC1(N)Cc2ccccc2C(F)C1 + [c]1cnns1 | 440.0 |
| N-H | [NH]C1(OCc2cnns2)Cc2ccccc2C(F)C1 + hydrogen atom ([H]) | 431.9 |
| C-H | NC1(OCc2cnns2)[CH]C(F)c2ccccc2C1 + hydrogen atom ([H]) | 423.6 |
| C-F | NC1(OCc2cnns2)C[CH]c2ccccc2C1 + fluorine atom ([F]) | 418.7 |
| C-N | amino radical ([NH2]) + FC1C[C](OCc2cnns2)Cc2ccccc21 | 378.1 |
| C-H | NC1(OCc2cnns2)[CH]c2ccccc2C(F)C1 + hydrogen atom ([H]) | 364.4 |
| C-O | N[C]1Cc2ccccc2C(F)C1 + [O]Cc1cnns1 | 362.2 |
| C-H | NC1(OCc2cnns2)C[C](F)c2ccccc2C1 + hydrogen atom ([H]) | 361.1 |
| C-H | NC1(O[CH]c2cnns2)Cc2ccccc2C(F)C1 + hydrogen atom ([H]) | 347.2 |
| C-O | NC1([O])Cc2ccccc2C(F)C1 + [CH2]c1cnns1 | 300.3 |

NC1(S)CCCN1:

| bond | radicals formed | bond dissociation enthalpy (kJ/mol) |
| --- | --- | --- |
| N-H | [NH]C1(S)CCCN1 + hydrogen atom ([H]) | 415.3 |
| C-H | NC1(S)C[CH]CN1 + hydrogen atom ([H]) | 404.8 |
| C-H | NC1(S)[CH]CCN1 + hydrogen atom ([H]) | 404.4 |
| N-H | NC1(S)CCC[N]1 + hydrogen atom ([H]) | 393.7 |
| C-H | NC1(S)CC[CH]N1 + hydrogen atom ([H]) | 380.0 |
| S-H | NC1([S])CCCN1 + hydrogen atom ([H]) | 355.0 |
| C-N | amino radical ([NH2]) + S[C]1CCCN1 | 332.4 |
| C-S | N[C]1CCCN1 + sulfanyl radical ([SH]) | 288.7 |